## Proton affinities, calculated (gas phase, 298.15 K, ±0.5 kcal/mol)

### O=C1CC(CO)CCN1Br

| ion formed | atom | proton affinity (kcal/mol) |
| --- | --- | --- |
| OCC1CCN(Br)C(=[OH+])C1 | O | 219.0 |

### O=C1CC(CO)CCN1C(F)(F)F

| ion formed | atom | proton affinity (kcal/mol) |
| --- | --- | --- |
| OCC1CCN(C(F)(F)F)C(=[OH+])C1 | O | 211.3 |